# Bond strengths, computed (gas phase, 298.15 K, ±1.9 kJ/mol)

## C#CCC(O)CC=O

bond	radicals formed	bond dissociation enthalpy (kJ/mol)
C-C	[C]#C + [CH2]C(O)CC=O	530
C-C	C#C[CH2] + O=CC[CH]O	320
C-O	C#CC[CH]CC=O + [OH]	412
C-C	C#CC[CH]O + [CH2]C=O	344
C-C	C#CCC([CH2])O + [CH]=O	360
C-H	[C]#CCC(O)CC=O + [H]	558
C-H	C#C[CH]C(O)CC=O + [H]	379
C-H	C#CC[C](O)CC=O + [H]	397
O-H	C#CCC([O])CC=O + [H]	458
C-H	C#CCC(O)[CH]C=O + [H]	389
C-H	C#CCC(O)C[C]=O + [H]	378

## CCCSCSC

bond	radicals formed	bond dissociation enthalpy (kJ/mol)
C-C	[CH3] + [CH2]CSCSC	370
C-C	[CH2]C + [CH2]SCSC	344
C-S	[CH2]CC + CSC[S]	311
C-S	CCC[S] + [CH2]SC	280
C-S	[CH2]SCCC + C[S]	278
C-S	CCCSC[S] + [CH3]	310
C-H	[CH2]CCSCSC + [H]	424
C-H	C[CH]CSCSC + [H]	406
C-H	CC[CH]SCSC + [H]	393
C-H	CCCS[CH]SC + [H]	378
C-H	[CH2]SCSCCC + [H]	395